# Reaction enthalpies from bond strengths (calculated, gas phase, 298.15 K, bond dissociation enthalpies in kcal/mol, from a machine-learned potential, ±0.5 kcal/mol)

CC(=O)c1ccccc1CN + Cl (hydrogen chloride) → NCc1ccccc1Cl + CC=O (acetaldehyde)
Broken: C-C in CC(=O)c1ccccc1CN 96.5, Cl-H in Cl (hydrogen chloride) 103.0
Formed: C-Cl in NCc1ccccc1Cl 97.6, C-H in CC=O (acetaldehyde) 89.1
ΔH = 199.5 - 186.7 = 12.8 kcal/mol